# Tautomers, calculated (gas phase, 298.15 K, ±0.4 kcal/mol)

{"tautomer_a": "OCC1=C(O)OC1", "tautomer_b": "O=C1OCC1CO", "delta_h_a_to_b_kcal_per_mol": -32.3, "delta_g_a_to_b_kcal_per_mol": -31.4, "b_at_equilibrium": ">99"}
{"tautomer_a": "C=C(S)CCC(C)=O", "tautomer_b": "CC(=O)CCC(C)=S", "delta_h_a_to_b_kcal_per_mol": -4.1, "delta_g_a_to_b_kcal_per_mol": -4.5, "b_at_equilibrium": ">99"}
{"tautomer_a": "C=C(O)CCC(C)=S", "tautomer_b": "CC(=O)CCC(C)=S", "delta_h_a_to_b_kcal_per_mol": -13.6, "delta_g_a_to_b_kcal_per_mol": -14.2, "b_at_equilibrium": ">99"}
{"tautomer_a": "CC(=O)CC=C(C)S", "tautomer_b": "CC(=O)CCC(C)=S", "delta_h_a_to_b_kcal_per_mol": -2.4, "delta_g_a_to_b_kcal_per_mol": -2.6, "b_at_equilibrium": 99}
{"tautomer_a": "C=CC=C(N)O", "tautomer_b": "C=CCC(=N)O", "delta_h_a_to_b_kcal_per_mol": -7.2, "delta_g_a_to_b_kcal_per_mol": -7.0, "b_at_equilibrium": ">99"}
{"tautomer_a": "C=CCC(N)=O", "tautomer_b": "C=CCC(=N)O", "delta_h_a_to_b_kcal_per_mol": 10.2, "delta_g_a_to_b_kcal_per_mol": 10.6, "b_at_equilibrium": "<1"}
{"tautomer_a": "N#CC1C=CN=CC1=O", "tautomer_b": "N#Cc1ccncc1O", "delta_h_a_to_b_kcal_per_mol": -28.3, "delta_g_a_to_b_kcal_per_mol": -27.6, "b_at_equilibrium": ">99"}
{"tautomer_a": "N#CC=C(O)CC=CO", "tautomer_b": "N#CCC(=O)CCC=O", "delta_h_a_to_b_kcal_per_mol": -13.5, "delta_g_a_to_b_kcal_per_mol": -14.2, "b_at_equilibrium": ">99"}
{"tautomer_a": "N#CCC(=O)CC=CO", "tautomer_b": "N#CCC(=O)CCC=O", "delta_h_a_to_b_kcal_per_mol": -8.9, "delta_g_a_to_b_kcal_per_mol": -9.4, "b_at_equilibrium": ">99"}
{"tautomer_a": "N#CCC(O)=CC=CO", "tautomer_b": "N#CCC(=O)CCC=O", "delta_h_a_to_b_kcal_per_mol": -14.3, "delta_g_a_to_b_kcal_per_mol": -14.8, "b_at_equilibrium": ">99"}
{"tautomer_a": "N#CCC(O)=CCC=O", "tautomer_b": "N#CCC(=O)CCC=O", "delta_h_a_to_b_kcal_per_mol": -8.9, "delta_g_a_to_b_kcal_per_mol": -9.5, "b_at_equilibrium": ">99"}
{"tautomer_a": "COC=C(O)C=CCF", "tautomer_b": "COCC(=O)C=CCF", "delta_h_a_to_b_kcal_per_mol": -4.0, "delta_g_a_to_b_kcal_per_mol": -3.9, "b_at_equilibrium": ">99"}
{"tautomer_a": "N=c1cc[nH]cn1", "tautomer_b": "Nc1ccncn1", "delta_h_a_to_b_kcal_per_mol": -20.7, "delta_g_a_to_b_kcal_per_mol": -20.4, "b_at_equilibrium": ">99"}
{"tautomer_a": "N=c1ccnc[nH]1", "tautomer_b": "Nc1ccncn1", "delta_h_a_to_b_kcal_per_mol": -12.4, "delta_g_a_to_b_kcal_per_mol": -12.5, "b_at_equilibrium": ">99"}
{"tautomer_a": "Cc1nc(C(=N)O)co1", "tautomer_b": "Cc1nc(C(N)=O)co1", "delta_h_a_to_b_kcal_per_mol": -12.4, "delta_g_a_to_b_kcal_per_mol": -12.8, "b_at_equilibrium": ">99"}
{"tautomer_a": "C=C1NC(C(=N)O)=CO1", "tautomer_b": "Cc1nc(C(N)=O)co1", "delta_h_a_to_b_kcal_per_mol": -39.8, "delta_g_a_to_b_kcal_per_mol": -40.6, "b_at_equilibrium": ">99"}
{"tautomer_a": "C=C1NC(C(N)=O)=CO1", "tautomer_b": "Cc1nc(C(N)=O)co1", "delta_h_a_to_b_kcal_per_mol": -27.7, "delta_g_a_to_b_kcal_per_mol": -27.9, "b_at_equilibrium": ">99"}